Reaction energies, computed (gas phase, 298.15 K, ±0.8 kcal/mol)

reaction	ΔH (kcal/mol)
CC[Si](C)(C)CC(C)(CN)c1nnc[nH]1 + ClCl ⇌ CC(CN)(C[Si](C)(C)CCCl)c1nnc[nH]1 + Cl	-29.6
CC[Si](C)(C)CC(C)(CN)c1nnc[nH]1 + O[N+](=O)[O-] ⇌ CC[Si](C)(C)CC(C)(CN)c1nnc([N+](=O)[O-])[nH]1 + O	-23.3
CC[Si](C)(C)CC(C)(CN)c1nnc[nH]1 + ClCl ⇌ CC[Si](C)(CCl)CC(C)(CN)c1nnc[nH]1 + Cl	-25.0
CC[Si](C)(C)CC(C)(CN)c1nnc[nH]1 + C ⇌ CC + CC(CN)(C[Si](C)(C)C)c1nnc[nH]1	0.5
C=CC(O)c1ccc(F)cc1 + O[N+](=O)[O-] ⇌ C=CC(O)c1ccc(F)c([N+](=O)[O-])c1 + O	-23.7
C=CC(O)c1ccc(F)cc1 + Br ⇌ CC(Br)C(O)c1ccc(F)cc1	-21.4
C=CC(O)c1ccc(F)cc1 + O[N+](=O)[O-] ⇌ C=CC(O)c1ccc(F)cc1[N+](=O)[O-] + O	-26.8
C=CC(O)c1ccc(F)cc1 + ClCl ⇌ C=CC(O)c1ccc(F)c(Cl)c1 + Cl	-26.9
C=CC(O)C1CCC1 + Br ⇌ CC(Br)C(O)C1CCC1	-20.3
C=CC(O)C1CCC1 + [H][H] ⇌ CCC(O)C1CCC1	-30.9
C=CC(O)C1CCC1 + O ⇌ CC(O)C(O)C1CCC1	-13.9
C=CC(O)C1CCC1 + ClCl ⇌ C=CC(O)C1(Cl)CCC1 + Cl	-33.6
Nc1csc(C(=O)O)n1 + O[N+](=O)[O-] ⇌ Nc1nc(C(=O)O)sc1[N+](=O)[O-] + O	-28.7
Nc1csc(C(=O)O)n1 + CO ⇌ COC(=O)c1nc(N)cs1 + O	-3.6
Nc1csc(C(=O)O)n1 ⇌ Nc1cscn1 + O=C=O	-5.3
Nc1csc(C(=O)O)n1 + ClCl ⇌ Nc1nc(C(=O)O)sc1Cl + Cl	-25.2
NC(=O)N(C#CS)c1cc(CCF)ns1 + ClCl ⇌ NC(=O)N(C#CS)c1snc(CCF)c1Cl + Cl	-23.2
NC(=O)N(C#CS)c1cc(CCF)ns1 + ClCl ⇌ NC(=O)N(C#CS)c1cc(CC(F)Cl)ns1 + Cl	-31.5
NC(=O)N(C#CS)c1cc(CCF)ns1 + C ⇌ CCF + Cc1cc(N(C#CS)C(N)=O)sn1	2.2
NC(=O)N(C#CS)c1cc(CCF)ns1 + O[N+](=O)[O-] ⇌ NC(=O)N(C#CS)c1snc(CCF)c1[N+](=O)[O-] + O	-21.9
CC(=O)OC=C=CCC1CC1 + C=CC=C ⇌ CC(=O)OC=C1CC=CCC1CC1CC1	-55.5
CC(=O)OC=C=CCC1CC1 + Cl ⇌ CC(=O)OC(Cl)C=CCC1CC1	-28.6
CC(=O)OC=C=CCC1CC1 + ClCl ⇌ CC(=O)OC=C=CC(Cl)C1CC1 + Cl	-30.2
CC(=O)OC=C=CCC1CC1 + Cl ⇌ CC(=O)OCC(Cl)=CCC1CC1	-28.8
CCc1ccc(S(C)(=O)=O)cn1 + ClCl ⇌ CCc1cc(Cl)c(S(C)(=O)=O)cn1 + Cl	-26.0
CCc1ccc(S(C)(=O)=O)cn1 + C ⇌ CC + Cc1ccc(S(C)(=O)=O)cn1	2.7
CCc1ccc(S(C)(=O)=O)cn1 + O[N+](=O)[O-] ⇌ CCc1cc([N+](=O)[O-])c(S(C)(=O)=O)cn1 + O	-21.9
CCc1ccc(S(C)(=O)=O)cn1 + ClCl ⇌ CS(=O)(=O)c1ccc(CCCl)nc1 + Cl	-28.9
CS(=O)(=O)C1CCN(C(F)(F)F)C1 + ClCl ⇌ CS(=O)(=O)C1CN(C(F)(F)F)CC1Cl + Cl	-27.3
CS(=O)(=O)C1CCN(C(F)(F)F)C1 + ClCl ⇌ CS(=O)(=O)C1(Cl)CCN(C(F)(F)F)C1 + Cl	-26.4
COC(=O)C(COc1ccccc1)N=O + ClCl ⇌ COC(=O)C(COc1cccc(Cl)c1)N=O + Cl	-29.2
COC(=O)C(COc1ccccc1)N=O + O ⇌ CO + O=NC(COc1ccccc1)C(=O)O	5.7
COC(=O)C(COc1ccccc1)N=O + C ⇌ COC(=O)C(C)N=O + COc1ccccc1	3.6
COC(=O)C(COc1ccccc1)N=O + ClCl ⇌ COC(=O)C(N=O)C(Cl)Oc1ccccc1 + Cl	-29.8
CC(=O)C1CCC(=O)C(C#N)C1 + C ⇌ C#N + CC(=O)C1CCC(=O)C(C)C1	6.3
CC(=O)C1CCC(=O)C(C#N)C1 + O ⇌ CC(O)(O)C1CCC(=O)C(C#N)C1	-5.8
CC(=O)C1CCC(=O)C(C#N)C1 + CO ⇌ COC1(O)CCC(C(C)=O)CC1C#N	-12.6
CC(=O)C1CCC(=O)C(C#N)C1 + C#N ⇌ CC(=O)C1CCC(O)(C#N)C(C#N)C1	-12.0
c1ccc(CCCC2CCS2)cc1 + OO ⇌ O=S1CCC1CCCc1ccccc1 + O	-55.1
c1ccc(CCCC2CCS2)cc1 + ClCl ⇌ ClC(CCc1ccccc1)C1CCS1 + Cl	-32.1
c1ccc(CCCC2CCS2)cc1 + C ⇌ CC1CCS1 + CCCc1ccccc1	3.5
c1ccc(CCCC2CCS2)cc1 + ClCl ⇌ ClC1(CCCc2ccccc2)CCS1 + Cl	-32.0